Reaction thermochemistry (computed, isolated molecules, 298.15 K, ±0.03 eV)

reaction: reaction enthalpy (eV)
- O=C(O)n1cncn1 + O[N+](=O)[O-] → O=C(O)n1ncnc1[N+](=O)[O-] + O: -0.560
- O=C(O)n1cncn1 + ClCl → O=C(O)n1cnc(Cl)n1 + Cl: -1.122
- O=C(O)n1nccn1 + CN → CNC(=O)n1nccn1 + O: -0.481
- O=C(O)n1nccn1 + CO → COC(=O)n1nccn1 + O: -0.142
- O=C(O)n1nncc1CS(=O)(=O)c1ccccc1F + CO → COC(=O)n1nncc1CS(=O)(=O)c1ccccc1F + O: -0.119
- O=C(O)n1nncc1CS(=O)(=O)c1ccccc1F + O[N+](=O)[O-] → O=C(O)n1nnc([N+](=O)[O-])c1CS(=O)(=O)c1ccccc1F + O: -0.901